**Tautomers, computed (isolated molecules, 298.15 K, ±0.03 eV)**

tautomer A: tautomer B | ΔH (A to B) (eV) | ΔG (A to B) (eV) | B at equilibrium (%)
- C=C(O)Oc1cc2ccccc2o1: CC(=O)Oc1cc2ccccc2o1 | -1.083 | -1.091 | >99
- C=C(O)c1cc2ccc(OC(C)=O)cc2o1: CC(=O)Oc1ccc2cc(C(C)=O)oc2c1 | -0.478 | -0.501 | >99
- C=C(O)Oc1ccc2cc(C(C)=O)oc2c1: CC(=O)Oc1ccc2cc(C(C)=O)oc2c1 | -1.058 | -1.079 | >99
- C=C(O)Oc1ccc2cc(C(=C)O)oc2c1: CC(=O)Oc1ccc2cc(C(C)=O)oc2c1 | -1.572 | -1.617 | >99
- C=C(O)Oc1ccc2cc(C(F)(F)F)oc2c1: CC(=O)Oc1ccc2cc(C(F)(F)F)oc2c1 | -1.060 | -1.082 | >99
- C=C(O)Oc1ccc2cc(C)oc2c1: CC(=O)Oc1ccc2cc(C)oc2c1 | -1.045 | -1.066 | >99
- C=C(O)Oc1ccc2cc(CN)oc2c1: CC(=O)Oc1ccc2cc(CN)oc2c1 | -1.047 | -1.071 | >99
- C=C(O)Oc1ccc2cc(CO)oc2c1: CC(=O)Oc1ccc2cc(CO)oc2c1 | -1.048 | -1.068 | >99